**Tautomers (computed, isolated molecules, 298.15 K, machine-learned potential, ±0.6 kcal/mol)**

| tautomer A | tautomer B | ΔH (A to B) (kcal/mol) | ΔG (A to B) (kcal/mol) | B at equilibrium (%) |
| --- | --- | --- | --- | --- |
| CN(C)CC(=O)Nc1cccc(S)c1 | CN(C)CC(O)=NC1=CC=CC(=S)C1 | 35.3 | 35.3 | <1 |
| CN(C)CC(=O)Nc1cccc(S)c1 | CN(C)C=C(O)N=C1CC=CC(=S)C1 | 48.2 | 48.0 | <1 |
| CN(C)CC(=O)Nc1cccc(S)c1 | CN(C)CC(=O)NC1=CC(=S)CC=C1 | 22.6 | 22.3 | <1 |
| CN(C)CC(=O)Nc1cccc(S)c1 | CN(C)CC(O)=NC1=CC(=S)CC=C1 | 35.2 | 34.9 | <1 |
| Oc1ccc(C(F)(F)F)nc1 | O=C1C=CC(C(F)(F)F)=NC1 | 19.6 | 18.9 | <1 |
| CC(O)=Cc1ccc(F)cc1 | CC(=O)Cc1ccc(F)cc1 | -7.2 | -7.9 | >99 |
| CC(O)=Cc1ccc(F)cc1 | C=C(O)Cc1ccc(F)cc1 | 3.9 | 3.8 | <1 |
| C=CCC(O)C=CC(=O)C(C)C | C=CCC(O)C=CC(O)=C(C)C | 10.2 | 9.2 | <1 |